**Bond lengths and angles, computed (isolated molecules, atoms numbered as in the SMILES, hydrogens last)**

C[Si](C)(C)[C@@H](C(=O)c1ncn[nH]1)c1nnc[nH]1:

bond	length (Å)
C1-Si2	1.863
Si2-C3	1.862
Si2-C4	1.854
Si2-C5	1.947
C5-C6	1.477
C6=O7	1.225
C6-C8	1.479
C8:N9	1.323
N9:C10	1.356
C10:N11	1.327
N11:N12	1.341
C5-C13	1.485
C13:N14	1.311
N14:N15	1.384
N15:C16	1.305
C16:N17	1.361
N12:C8	1.342
N17:C13	1.360

angle	value (degrees)
C1-Si2-C3	110.5
C1-Si2-C4	111.7
C1-Si2-C5	109.8
C3-Si2-C4	112.4
C3-Si2-C5	106.1
C4-Si2-C5	106.1
Si2-C5-C6	109.0
Si2-C5-C13	107.1
C6-C5-C13	114.9
C5-C6-O7	125.1
C5-C6-C8	116.8
O7-C6-C8	118.1
C6-C8-N9	128.5
C6-C8-N12	121.6

FC(F)(F)c1ccc(/C(=C/Br)C2CC2)cc1:

bond	length (Å)
F1-C2	1.342
C2-F3	1.339
C2-F4	1.336
C2-C5	1.499
C5:C6	1.388
C6:C7	1.390
C7:C8	1.396
C8-C9	1.481
C9=C10	1.339
C10-Br11	1.878
C9-C12	1.490
C12-C13	1.503
C13-C14	1.500
C8:C15	1.399
C15:C16	1.385
C16:C5	1.393
C14-C12	1.507

angle	value (degrees)
F1-C2-F3	106.6
F1-C2-F4	107.0
F1-C2-C5	111.6
F3-C2-F4	107.4
F3-C2-C5	111.7
F4-C2-C5	112.3
C2-C5-C6	120.8
C2-C5-C16	119.0
C6-C5-C16	120.2
C5-C6-C7	119.7
C6-C7-C8	120.9
C7-C8-C9	121.4
C7-C8-C15	118.6
C9-C8-C15	119.9

FC(F)(F)c1ccc(/C(=C\Br)C2CC2)cc1:

bond	length (Å)
F1-C2	1.340
C2-F3	1.336
C2-F4	1.341
C2-C5	1.499
C5:C6	1.388
C6:C7	1.390
C7:C8	1.395
C8-C9	1.483
C9=C10	1.336
C10-Br11	1.883
C9-C12	1.490
C12-C13	1.500
C13-C14	1.501
C8:C15	1.398
C15:C16	1.386
C16:C5	1.392
C14-C12	1.512

angle	value (degrees)
F1-C2-F3	107.3
F1-C2-F4	106.5
F1-C2-C5	111.7
F3-C2-F4	107.1
F3-C2-C5	112.4
F4-C2-C5	111.6
C2-C5-C6	120.9
C2-C5-C16	118.8
C6-C5-C16	120.3
C5-C6-C7	119.6
C6-C7-C8	120.7
C7-C8-C9	120.1
C7-C8-C15	118.9
C9-C8-C15	121.0